Computed heats of reaction (gas phase, 298.15 K, ±0.9 kcal/mol)

{"reaction": "CC(=O)NC(N)C(=O)NCCc1ccccc1 + water, O = acetic acid, CC(=O)O + NC(N)C(=O)NCCc1ccccc1", "reaction_enthalpy_kcal_per_mol": 6.0, "delta_g_kcal_per_mol": 4.7}
{"reaction": "CC(=O)NC(N)C(=O)NCCc1ccccc1 + nitric acid, O[N+](=O)[O-] = CC(=O)NC(N)C(=O)NCCc1ccc([N+](=O)[O-])cc1 + water, O", "reaction_enthalpy_kcal_per_mol": -30.4, "delta_g_kcal_per_mol": -28.6}
{"reaction": "C[Si](C)(C)c1ccc(-c2ccncc2)[nH]1 + nitric acid, O[N+](=O)[O-] = C[Si](C)(C)c1[nH]c(-c2ccncc2)cc1[N+](=O)[O-] + water, O", "reaction_enthalpy_kcal_per_mol": -33.5, "delta_g_kcal_per_mol": -31.4}
{"reaction": "C[Si](C)(C)c1ccc(-c2ccncc2)[nH]1 + nitric acid, O[N+](=O)[O-] = C[Si](C)(C)c1cc([N+](=O)[O-])c(-c2ccncc2)[nH]1 + water, O", "reaction_enthalpy_kcal_per_mol": -28.1, "delta_g_kcal_per_mol": -26.5}
{"reaction": "CC(C)(C)c1cnccc1C1CC1 + chlorine, ClCl = CC(C)(C)c1cnccc1C1CC1Cl + hydrogen chloride, Cl", "reaction_enthalpy_kcal_per_mol": -27.6, "delta_g_kcal_per_mol": -27.2}
{"reaction": "CC(C)(C)c1cnccc1C1CC1 + chlorine, ClCl = CC(C)(C)c1cnccc1C1(Cl)CC1 + hydrogen chloride, Cl", "reaction_enthalpy_kcal_per_mol": -25.4, "delta_g_kcal_per_mol": -24.4}